# Calculated bond dissociation enthalpy by substituent (isolated molecules, 298.15 K, machine-learned potential, ±2 kJ/mol)

substituent	molecule	product	bond dissociation enthalpy (kJ/mol)
methyl	CCCCCCC#N	[CH2]CC + [CH2]CCC#N	374
trifluoromethyl	N#CCCCCCC(F)(F)F	[CH2]CCC#N + [CH2]CC(F)(F)F	377
phenyl	N#CCCCCCc1ccccc1	[CH2]CCC#N + [CH2]Cc1ccccc1	378
cyano	N#CCCCCCC#N	[CH2]CC#N + [CH2]CCC#N	380
acetamido	CC(=O)NCCCCCC#N	[CH2]CNC(C)=O + [CH2]CCC#N	384

substituent	molecule	product	bond dissociation enthalpy (kJ/mol)
chloro	N#CCC(N)CCl	N#CC[C](N)CCl + [H]	375
tert-butyl	CC(C)(C)CC(N)CC#N	CC(C)(C)C[C](N)CC#N + [H]	381
acetamido	CC(=O)NCC(N)CC#N	CC(=O)NC[C](N)CC#N + [H]	382
carboxy	N#CCC(N)CC(=O)O	N#CC[C](N)CC(=O)O + [H]	384
acetyl	CC(=O)CC(N)CC#N	CC(=O)C[C](N)CC#N + [H]	386

substituent	molecule	product	bond dissociation enthalpy (kJ/mol)
vinyl	C=CCOC(=O)OCO	C=CCOC(=O)O[CH]O + [H]	412
2-thienyl	O=C(OCO)OCc1cccs1	O=C(O[CH]O)OCc1cccs1 + [H]	412
isopropyl	CC(C)COC(=O)OCO	CC(C)COC(=O)O[CH]O + [H]	413
difluoromethyl	O=C(OCO)OCC(F)F	O=C(O[CH]O)OCC(F)F + [H]	414
dimethylamino	CN(C)COC(=O)OCO	CN(C)COC(=O)O[CH]O + [H]	422